## Enthalpies of homolysis (computed, isolated molecules, 298.15 K, some bonds left out, machine-learned potential, ±0.5 kcal/mol)

### C=C(CF)COC=CP(C)C

| bond | radicals formed | enthalpy of homolysis (kcal/mol) |
| --- | --- | --- |
| C-O | [CH2]C(=C)CF + CP(C)C=C[O] | 47.4 |
| C-P | C=C(CF)COC=C[P]C + methyl radical ([CH3]) | 70.7 |
| C-H | C=C([CH]OC=CP(C)C)CF + hydrogen atom ([H]) | 84.9 |
| C-H | C=C([CH]F)COC=CP(C)C + hydrogen atom ([H]) | 86.4 |
| C-P | [CH]=COCC(=C)CF + C[P]C | 87.4 |
| C-H | [CH2]P(C)C=COCC(=C)CF + hydrogen atom ([H]) | 98.0 |
| C-C | C=[C]CF + [CH2]OC=CP(C)C | 98.8 |
| C-F | [CH2]C(=C)COC=CP(C)C + fluorine atom ([F]) | 99.2 |
| C-O | C=C(C[O])CF + [CH]=CP(C)C | 101.1 |
| C-C | C=[C]COC=CP(C)C + [CH2]F | 101.8 |
| C-H | C=C(CF)COC=[C]P(C)C + hydrogen atom ([H]) | 102.2 |
| C-H | C=C(CF)CO[C]=CP(C)C + hydrogen atom ([H]) | 108.2 |
| C-H | [CH]=C(CF)COC=CP(C)C + hydrogen atom ([H]) | 112.5 |

### COC1C(N)C1CCO

| bond | radicals formed | enthalpy of homolysis (kcal/mol) |
| --- | --- | --- |
| C-C | [CH2]C1C(N)C1OC + [CH2]O | 84.7 |
| C-H | COC1C(N)C1C[CH]O + hydrogen atom ([H]) | 93.3 |
| C-O | methoxy radical (C[O]) + NC1[CH]C1CCO | 94.3 |
| C-N | COC1[CH]C1CCO + amino radical ([NH2]) | 95.3 |
| N-H | COC1C([NH])C1CCO + hydrogen atom ([H]) | 95.9 |
| C-H | COC1C(N)C1[CH]CO + hydrogen atom ([H]) | 95.9 |
| C-O | [CH2]CC1C(N)C1OC + hydroxyl radical ([OH]) | 96.2 |
| C-H | [CH2]OC1C(N)C1CCO + hydrogen atom ([H]) | 98.2 |
| C-H | COC1[C](N)C1CCO + hydrogen atom ([H]) | 99.3 |
| C-C | COC1[CH]C1N + [CH2]CO | 101.6 |
| C-H | CO[C]1C(N)C1CCO + hydrogen atom ([H]) | 103.3 |
| C-H | COC1[C](CCO)C1N + hydrogen atom ([H]) | 105.2 |
| O-H | COC1C(N)C1CC[O] + hydrogen atom ([H]) | 105.8 |

### Nc1cc(Cc2ccccc2)ccn1

| bond | radicals formed | enthalpy of homolysis (kcal/mol) |
| --- | --- | --- |
| C-H | Nc1cc([CH]c2ccccc2)ccn1 + hydrogen atom ([H]) | 83.9 |
| C-C | Nc1c[c]ccn1 + benzyl radical ([CH2]c1ccccc1) | 90.8 |
| C-C | [CH2]c1ccnc(N)c1 + phenyl radical ([c]1ccccc1) | 92.1 |
| N-H | [NH]c1cc(Cc2ccccc2)ccn1 + hydrogen atom ([H]) | 95.0 |
| C-N | amino radical ([NH2]) + [c]1cc(Cc2ccccc2)ccn1 | 105.1 |
| C-H | Nc1cc(Cc2ccccc2)c[c]n1 + hydrogen atom ([H]) | 107.5 |
| C-H | Nc1cc(Cc2c[c]ccc2)ccn1 + hydrogen atom ([H]) | 112.6 |
| C-H | Nc1cc(Cc2[c]cccc2)ccn1 + hydrogen atom ([H]) | 112.8 |
| C-H | Nc1cc(Cc2cc[c]cc2)ccn1 + hydrogen atom ([H]) | 112.9 |
| C-H | Nc1[c]c(Cc2ccccc2)ccn1 + hydrogen atom ([H]) | 113.1 |
| C-H | Nc1cc(Cc2ccccc2)[c]cn1 + hydrogen atom ([H]) | 114.4 |

### NS(=O)(=O)C1CCc2ccccc21

| bond | radicals formed | enthalpy of homolysis (kcal/mol) |
| --- | --- | --- |
| C-S | N[S](=O)=O + [CH]1CCc2ccccc21 | 64.2 |
| N-S | amino radical ([NH2]) + O=[S](=O)C1CCc2ccccc21 | 77.0 |
| C-H | NS(=O)(=O)C1C[CH]c2ccccc21 + hydrogen atom ([H]) | 87.5 |
| C-H | NS(=O)(=O)[C]1CCc2ccccc21 + hydrogen atom ([H]) | 88.9 |
| C-H | NS(=O)(=O)C1[CH]Cc2ccccc21 + hydrogen atom ([H]) | 96.8 |
| N-H | [NH]S(=O)(=O)C1CCc2ccccc21 + hydrogen atom ([H]) | 106.6 |
| C-H | NS(=O)(=O)C1CCc2c[c]ccc21 + hydrogen atom ([H]) | 112.7 |
| C-H | NS(=O)(=O)C1CCc2[c]cccc21 + hydrogen atom ([H]) | 112.8 |
| C-H | NS(=O)(=O)C1CCc2cc[c]cc21 + hydrogen atom ([H]) | 113.1 |
| C-H | NS(=O)(=O)C1CCc2ccc[c]c21 + hydrogen atom ([H]) | 113.4 |

### COc1ccc([N+](=O)[O-])nn1

| bond | radicals formed | enthalpy of homolysis (kcal/mol) |
| --- | --- | --- |
| C-N | COc1cc[c]nn1 + O=[N+][O-] | 66.1 |
| C-O | methyl radical ([CH3]) + [O]c1ccc([N+](=O)[O-])nn1 | 80.4 |
| C-H | [CH2]Oc1ccc([N+](=O)[O-])nn1 + hydrogen atom ([H]) | 99.8 |
| C-O | methoxy radical (C[O]) + O=[N+]([O-])c1cc[c]nn1 | 107.9 |
| C-H | COc1[c]cc([N+](=O)[O-])nn1 + hydrogen atom ([H]) | 114.1 |
| C-H | COc1c[c]c([N+](=O)[O-])nn1 + hydrogen atom ([H]) | 114.2 |

### C=CCC(=O)OO

| bond | radicals formed | enthalpy of homolysis (kcal/mol) |
| --- | --- | --- |
| O-O | C=CCC([O])=O + hydroxyl radical ([OH]) | 46.1 |
| C-H | C=C[CH]C(=O)OO + hydrogen atom ([H]) | 81.5 |
| C-O | C=CC[C]=O + [O]O | 82.3 |
| C-C | vinyl radical ([CH]=C) + [CH2]C(=O)OO | 96.4 |
| O-H | C=CCC(=O)O[O] + hydrogen atom ([H]) | 96.7 |
| C-H | C=[C]CC(=O)OO + hydrogen atom ([H]) | 109.5 |
| C-H | [CH]=CCC(=O)OO + hydrogen atom ([H]) | 111.6 |